Calculated conformers of CC(=O)Oc1ccnc(P(C)C)n1 (isolated molecules, atoms numbered as in the SMILES, hydrogens last, ±0.4 kJ/mol)

| conformer | shape | ΔE (kJ/mol) |
| --- | --- | --- |
| 1 | C1-C2-O4-C5 -178°; C2-O4-C5-C6 44°; N8-C9-P10-C11 -144° | 0.00 |
| 2 | C1-C2-O4-C5 -178°; C2-O4-C5-C6 45°; N8-C9-P10-C11 39° | 0.47 |
| 3 | C1-C2-O4-C5 -36°; C2-O4-C5-C6 153°; N8-C9-P10-C11 37° | 8.96 |